Enthalpies of homolysis (calculated, isolated molecules, 298.15 K, some bonds left out, ±0.4 kcal/mol)

**O=NOC=CCl**

{"bond": "N-O", "radicals_formed": "[N]=O + [O]C=CCl", "enthalpy_of_homolysis_kcal_per_mol": 13.7}
{"bond": "C-O", "radicals_formed": "[O]N=O + [CH]=CCl", "enthalpy_of_homolysis_kcal_per_mol": 70.9}
{"bond": "C-Cl", "radicals_formed": "[CH]=CON=O + [Cl]", "enthalpy_of_homolysis_kcal_per_mol": 95.6}
{"bond": "C-H", "radicals_formed": "O=NOC=[C]Cl + [H]", "enthalpy_of_homolysis_kcal_per_mol": 111.5}

**OCPCB(O)O**

{"bond": "C-O", "radicals_formed": "[OH] + [CH2]PCB(O)O", "enthalpy_of_homolysis_kcal_per_mol": 87.1}
{"bond": "C-P", "radicals_formed": "[CH2]O + OB(O)C[PH]", "enthalpy_of_homolysis_kcal_per_mol": 68.6}
{"bond": "C-P", "radicals_formed": "OC[PH] + [CH2]B(O)O", "enthalpy_of_homolysis_kcal_per_mol": 72.4}
{"bond": "C-B", "radicals_formed": "[CH2]PCO + O[B]O", "enthalpy_of_homolysis_kcal_per_mol": 101.7}
{"bond": "B-O", "radicals_formed": "O[B]CPCO + [OH]", "enthalpy_of_homolysis_kcal_per_mol": 152.3}
{"bond": "O-H", "radicals_formed": "[O]CPCB(O)O + [H]", "enthalpy_of_homolysis_kcal_per_mol": 94.7}
{"bond": "C-H", "radicals_formed": "O[CH]PCB(O)O + [H]", "enthalpy_of_homolysis_kcal_per_mol": 92.3}
{"bond": "P-H", "radicals_formed": "OC[P]CB(O)O + [H]", "enthalpy_of_homolysis_kcal_per_mol": 79.6}
{"bond": "C-H", "radicals_formed": "OCP[CH]B(O)O + [H]", "enthalpy_of_homolysis_kcal_per_mol": 90.9}
{"bond": "O-H", "radicals_formed": "[O]B(O)CPCO + [H]", "enthalpy_of_homolysis_kcal_per_mol": 116.0}

**CSC1CCC(=O)O1**

{"bond": "C-S", "radicals_formed": "[CH3] + O=C1CCC([S])O1", "enthalpy_of_homolysis_kcal_per_mol": 76.4}
{"bond": "C-S", "radicals_formed": "C[S] + O=C1CC[CH]O1", "enthalpy_of_homolysis_kcal_per_mol": 72.4}
{"bond": "C-H", "radicals_formed": "[CH2]SC1CCC(=O)O1 + [H]", "enthalpy_of_homolysis_kcal_per_mol": 95.5}
{"bond": "C-H", "radicals_formed": "CS[C]1CCC(=O)O1 + [H]", "enthalpy_of_homolysis_kcal_per_mol": 93.5}
{"bond": "C-H", "radicals_formed": "CSC1[CH]CC(=O)O1 + [H]", "enthalpy_of_homolysis_kcal_per_mol": 98.8}
{"bond": "C-H", "radicals_formed": "CSC1C[CH]C(=O)O1 + [H]", "enthalpy_of_homolysis_kcal_per_mol": 95.4}